Binding of pairs of molecules (calculated, gas phase, best geometry found, against the relaxed molecules far apart, machine-learned potential, ±0.4 kJ/mol)

pair	energy gained on contact (kJ/mol)
C (methane) with c1ccccc1 (benzene)	5.9
CC(=S)C(F)F with C#C (acetylene)	9.2
CCl (chloromethane) with O=C=O (carbon dioxide)	10.2
O=C=NCF with Cl (hydrogen chloride)	13.8
F[C@@H](Br)CCS with CCl (chloromethane)	14.2
F[C@@H]1C=COC1 with Br (hydrogen bromide)	17.1
N#CC=C=C[SiH3] with C=O (formaldehyde)	22.8
CN (methylamine) with O=S=O (sulfur dioxide)	35.7